Tautomeric equilibria (calculated, isolated molecules, 298.15 K, machine-learned potential, ±0.5 kcal/mol)

tautomer A            tautomer B            ΔH (A to B) (kcal/mol)  ΔG (A to B) (kcal/mol)  B at equilibrium (%)
O=CC1=CSCC1=S         O=Cc1cscc1S           -11.1                   -10.5                   >99
COCOC(O)C(=O)C#N      COCOC(=O)C(O)C#N      -14.7                   -14.7                   >99
COCOC(O)=C(O)C#N      COCOC(=O)C(O)C#N      -17.0                   -17.3                   >99
CN(C)c1cc(F)[nH]n1    CN(C)c1cc(F)n[nH]1    -1.3                    -1.3                    90
CC=C1C=NC(C2CC2)=N1   C=Cc1c[nH]c(C2CC2)n1  -8.3                    -8.0                    >99
C=Cc1cnc(C2CC2)[nH]1  C=Cc1c[nH]c(C2CC2)n1  -0.1                    -0.1                    53